# Tautomeric equilibria (calculated, isolated molecules, 298.15 K, ±1.5 kJ/mol)

| tautomer A | tautomer B | ΔH (A to B) (kJ/mol) | ΔG (A to B) (kJ/mol) |
| --- | --- | --- | --- |
| O=C(O)C=[N+]([O-])O | O=C(O)C[N+](=O)[O-] | -20.0 | -26.0 |
| [O-][N+](O)=C=C(O)O | O=C(O)C[N+](=O)[O-] | -269.5 | -265.8 |
| O=[N+]([O-])C=C(O)O | O=C(O)C[N+](=O)[O-] | -36.4 | -42.4 |
| CC(C)C=C(O)CCl | CC(C)CC(=O)CCl | -36.5 | -37.2 |
| CC(C)CC(O)=CCl | CC(C)CC(=O)CCl | -24.8 | -26.7 |
| CC#CC=C(O)NC | CC#CCC(=O)NC | -71.0 | -75.0 |
| CC#CCC(O)=NC | CC#CCC(=O)NC | -65.2 | -66.8 |
| C=CCC=C(O)C(=O)O | C=CCCC(=O)C(=O)O | -13.6 | -13.7 |
| C=CCC(O)=NCBr | C=CCC(=O)NCBr | -48.5 | -48.6 |
| C=CC=C(O)NCBr | C=CCC(=O)NCBr | -63.5 | -63.2 |
| CONc1ncn[nH]1 | CONc1nc[nH]n1 | 5.8 | 6.2 |
| CON=c1nc[nH][nH]1 | CONc1nc[nH]n1 | -64.7 | -65.7 |
| CON=c1[nH]cn[nH]1 | CONc1nc[nH]n1 | -26.5 | -21.8 |
| CONc1nnc[nH]1 | CONc1nc[nH]n1 | -22.4 | -20.9 |
| [N-]=[N+]=CC(=O)C=C(O)O | [N-]=[N+]=CC(=O)CC(=O)O | -20.2 | -25.3 |
| [N-]=[N+]=CC(O)=CC(=O)O | [N-]=[N+]=CC(=O)CC(=O)O | -1.0 | -5.8 |
| CN=C(O)OC=C(C)O | CNC(=O)OCC(C)=O | -125.1 | -126.8 |
| CN=C(O)OCC(C)=O | CNC(=O)OCC(C)=O | -80.9 | -81.5 |
| C=C(O)COC(O)=NC | CNC(=O)OCC(C)=O | -112.3 | -117.9 |
| C=C(O)COC(=O)NC | CNC(=O)OCC(C)=O | -40.4 | -45.5 |
| C=CC1C(F)N1CN=O | C=CC1C(F)N1C=NO | -79.4 | -77.4 |
| C=NC(O)=CC(=N)O | C=NC(=O)CC(N)=O | -60.3 | -66.1 |
| C=NC(O)=CC(N)=O | C=NC(=O)CC(N)=O | -3.4 | -6.2 |
| C=NC(=O)CC(=N)O | C=NC(=O)CC(N)=O | -53.8 | -55.6 |
| C=NC(=O)C=C(N)O | C=NC(=O)CC(N)=O | -18.2 | -21.8 |
| C=C(O)C(C)(N)O | CC(=O)C(C)(N)O | -53.4 | -57.1 |
| O=[N+]([O-])C=CS | O=[N+]([O-])CC=S | 19.0 | 15.3 |
| [O-][N+](O)=C=CS | O=[N+]([O-])CC=S | -161.5 | -159.7 |
| [O-][N+](O)=CC=S | O=[N+]([O-])CC=S | -12.3 | -15.0 |